Computed bond strengths (isolated molecules, 298.15 K, ±0.5 kcal/mol):

C=CCCC#CC1CCC1

| bond | radicals formed | bond dissociation enthalpy (kcal/mol) |
| --- | --- | --- |
| C-C | allyl radical ([CH2]C=C) + [CH2]C#CC1CCC1 | 63.3 |
| C-H | C=C[CH]CC#CC1CCC1 + hydrogen atom ([H]) | 86.2 |
| C-H | C=CCCC#C[C]1CCC1 + hydrogen atom ([H]) | 88.3 |
| C-H | C=CC[CH]C#CC1CCC1 + hydrogen atom ([H]) | 88.5 |
| C-H | C=CCCC#CC1C[CH]C1 + hydrogen atom ([H]) | 100.4 |
| C-C | vinyl radical ([CH]=C) + [CH2]CC#CC1CCC1 | 101.2 |
| C-H | C=CCCC#CC1[CH]CC1 + hydrogen atom ([H]) | 101.5 |
| C-H | C=[C]CCC#CC1CCC1 + hydrogen atom ([H]) | 107.8 |
| C-H | [CH]=CCCC#CC1CCC1 + hydrogen atom ([H]) | 111.5 |
| C-C | [CH2]CC=C + [C]#CC1CCC1 | 124.4 |
| C-C | [C]#CCCC=C + [CH]1CCC1 | 125.6 |

C=CCCC#CCF

| bond | radicals formed | bond dissociation enthalpy (kcal/mol) |
| --- | --- | --- |
| C-C | allyl radical ([CH2]C=C) + [CH2]C#CCF | 64.0 |
| C-H | C=C[CH]CC#CCF + hydrogen atom ([H]) | 86.8 |
| C-H | C=CCCC#C[CH]F + hydrogen atom ([H]) | 88.8 |
| C-H | C=CC[CH]C#CCF + hydrogen atom ([H]) | 89.1 |
| C-F | [CH2]C#CCCC=C + fluorine atom ([F]) | 98.0 |
| C-C | vinyl radical ([CH]=C) + [CH2]CC#CCF | 101.2 |
| C-H | C=[C]CCC#CCF + hydrogen atom ([H]) | 108.0 |
| C-H | [CH]=CCCC#CCF + hydrogen atom ([H]) | 111.0 |
| C-C | [C]#CCCC=C + [CH2]F | 123.0 |
| C-C | [CH2]CC=C + [C]#CCF | 125.9 |

C=CCCC#COC(F)(F)F

| bond | radicals formed | bond dissociation enthalpy (kcal/mol) |
| --- | --- | --- |
| C-O | C=CCCC#C[O] + F[C](F)F | 63.0 |
| C-C | allyl radical ([CH2]C=C) + [CH2]C#COC(F)(F)F | 64.7 |
| C-H | C=C[CH]CC#COC(F)(F)F + hydrogen atom ([H]) | 86.5 |
| C-H | C=CC[CH]C#COC(F)(F)F + hydrogen atom ([H]) | 90.1 |
| C-C | vinyl radical ([CH]=C) + [CH2]CC#COC(F)(F)F | 101.4 |
| C-H | C=[C]CCC#COC(F)(F)F + hydrogen atom ([H]) | 108.1 |
| C-H | [CH]=CCCC#COC(F)(F)F + hydrogen atom ([H]) | 111.1 |
| C-O | [C]#CCCC=C + [O]C(F)(F)F | 117.7 |
| C-C | [CH2]CC=C + [C]#COC(F)(F)F | 122.7 |
| C-F | C=CCCC#CO[C](F)F + fluorine atom ([F]) | 127.9 |